Acidities, calculated (gas phase, 298.15 K, ±2 kJ/mol):

CSN1CC(N(C)C)CC1=O

ion formed,atom,deprotonation enthalpy (kJ/mol)
CSN1CC(N(C)C)[CH-]C1=O,C,1523.4

C=COC(=O)COC(F)(F)F

ion formed,atom,deprotonation enthalpy (kJ/mol)
C=COC(=O)[CH-]OC(F)(F)F,C,1462.4

CC(=O)NCNS(=O)(=O)c1cccc(S)c1

ion formed,atom,deprotonation enthalpy (kJ/mol)
CC(=O)NCNS(=O)(=O)c1cccc([S-])c1,S,1340.6
CC(=O)NC[N-]S(=O)(=O)c1cccc(S)c1,N,1400.5
CC(=O)[N-]CNS(=O)(=O)c1cccc(S)c1,N,1423.2
[CH2-]C(=O)NCNS(=O)(=O)c1cccc(S)c1,C,1501.2

C=C(C)COP(=O)(O)O

ion formed,atom,deprotonation enthalpy (kJ/mol)
C=C(C)COP(=O)([O-])O,O,1370.5

O=C(C=CCO)CBr

ion formed,atom,deprotonation enthalpy (kJ/mol)
O=C(C=CCO)[CH-]Br,C,1468.2
O=C(C=CC[O-])CBr,O,1511.7

CC(=O)NC(C)OO

ion formed,atom,deprotonation enthalpy (kJ/mol)
CC(=O)[N-]C(C)OO,N,1447.9
CC(=O)NC(C)O[O-],O,1490.7
[CH2-]C(=O)NC(C)OO,C,1513.5